# Electron affinities of radicals, computed (gas phase, 298.15 K, ±0.02 eV)

radical: anion, electron affinity (eV)
- C=CC1CC[C](C=O)C1: C=CC1CC[C-](C=O)C1, 1.581